Vibrations, computed (gas phase, harmonic)

NNc1nnc(C(N)=O)nc1C(=O)OCN(N)C=O, C7H10N8O4:

Frequencies (harmonic, cm-1): 20, 27, 40, 50, 57, 73, 75, 117, 134, 164, 172, 182, 230, 254, 259, 275, 311, 326, 339, 364, 384, 415, 420, 444, 493, 536, 546, 594, 605, 635, 661, 676, 682, 732, 774, 811, 838, 843, 911, 944, 976, 984, 996, 1044, 1079, 1096, 1124, 1152, 1217, 1252, 1259, 1287, 1314, 1345, 1362, 1364, 1385, 1400, 1434, 1442, 1462, 1497, 1506, 1569, 1604, 1616, 1702, 1706, 1756, 1775, 1782, 3050, 3084, 3169, 3471, 3478, 3542, 3574, 3603, 3622, 3749
Zero-point energy: 133.3 kcal/mol
Entropy at 298.15 K (vibrations below 60 cm^-1 counted as 60): 595.4 J/(mol K)
Rotational constants (GHz): 0.468, 0.235, 0.166

NNc1nnc(O)o1, C2H4N4O2:

Frequencies (harmonic, cm-1): 108, 193, 225, 272, 370, 381, 417, 540, 592, 690, 737, 747, 821, 966, 986, 1026, 1083, 1211, 1220, 1322, 1373, 1468, 1538, 1637, 1709, 1732, 3464, 3560, 3599, 3817
Zero-point energy: 54.0 kcal/mol
Entropy at 298.15 K (vibrations below 60 cm^-1 counted as 60): 345.3 J/(mol K)
Rotational constants (GHz): 7.261, 1.360, 1.155

NNc1nnc(S(=O)(=O)N(C(N)=O)c2nn[nH]n2)o1, C4H6N10O4S:

Frequencies (harmonic, cm-1): 16, 34, 40, 66, 76, 94, 101, 126, 147, 203, 215, 234, 270, 293, 306, 329, 358, 372, 380, 426, 428, 485, 524, 552, 578, 579, 617, 633, 662, 690, 740, 754, 761, 769, 800, 960, 974, 980, 1006, 1026, 1043, 1089, 1094, 1128, 1150, 1194, 1213, 1214, 1254, 1275, 1347, 1359, 1376, 1378, 1459, 1490, 1531, 1546, 1554, 1631, 1649, 1708, 1820, 3474, 3566, 3593, 3618, 3655, 3738
Zero-point energy: 102.6 kcal/mol
Entropy at 298.15 K (vibrations below 60 cm^-1 counted as 60): 560.8 J/(mol K)
Rotational constants (GHz): 0.507, 0.290, 0.240

NNc1nnc([N+](=O)[O-])c(N(CF)c2cnn[nH]2)c1Cl, C7H7ClFN9O2:

Frequencies (harmonic, cm-1): 40, 45, 46, 57, 75, 79, 84, 104, 142, 158, 161, 192, 202, 213, 266, 294, 324, 334, 347, 373, 433, 462, 478, 510, 557, 620, 633, 651, 688, 701, 730, 745, 757, 771, 810, 831, 852, 901, 955, 984, 993, 1031, 1064, 1081, 1119, 1146, 1180, 1181, 1223, 1240, 1255, 1311, 1326, 1356, 1367, 1387, 1408, 1419, 1428, 1445, 1460, 1508, 1544, 1564, 1601, 1620, 1635, 1711, 3085, 3159, 3284, 3472, 3546, 3610, 3648
Zero-point energy: 113.0 kcal/mol
Entropy at 298.15 K (vibrations below 60 cm^-1 counted as 60): 585.6 J/(mol K)
Rotational constants (GHz): 0.402, 0.281, 0.220

NNc1nnccc1C(=O)O[C@@H]1CC[C@@H](S)C[C@@H](C(F)F)C1, C13H18F2N4O2S:

Frequencies (harmonic, cm-1): 20, 23, 28, 64, 68, 82, 94, 103, 109, 122, 152, 172, 177, 206, 232, 244, 252, 258, 282, 300, 308, 351, 374, 405, 412, 422, 435, 475, 510, 523, 539, 572, 592, 601, 616, 658, 708, 749, 774, 807, 817, 838, 849, 870, 871, 884, 906, 925, 964, 988, 998, 1007, 1045, 1052, 1074, 1081, 1084, 1098, 1112, 1125, 1149, 1161, 1172, 1183, 1198, 1202, 1212, 1223, 1262, 1273, 1295, 1309, 1313, 1318, 1330, 1358, 1363, 1365, 1388, 1390, 1396, 1399, 1406, 1422, 1431, 1434, 1449, 1485, 1493, 1507, 1510, 1527, 1614, 1624, 1710, 1752, 2703, 3026, 3033, 3040, 3044, 3050, 3052, 3080, 3082, 3086, 3092, 3103, 3110, 3207, 3222, 3468, 3536, 3633
Zero-point energy: 199.6 kcal/mol
Entropy at 298.15 K (vibrations below 60 cm^-1 counted as 60): 641.0 J/(mol K)
Rotational constants (GHz): 0.428, 0.121, 0.100

NNc1nnccc1C(=O)O[C@@H]1CC[C@H](S)C[C@H](C(F)F)C1, C13H18F2N4O2S:

Frequencies (harmonic, cm-1): 17, 23, 29, 66, 70, 77, 102, 109, 118, 119, 146, 178, 182, 198, 216, 229, 246, 254, 279, 287, 315, 343, 386, 389, 410, 422, 441, 447, 526, 539, 547, 569, 597, 603, 656, 698, 708, 749, 779, 816, 819, 840, 856, 868, 870, 880, 905, 945, 954, 956, 985, 1004, 1007, 1041, 1049, 1084, 1088, 1100, 1110, 1134, 1146, 1160, 1170, 1181, 1198, 1203, 1216, 1222, 1254, 1276, 1300, 1309, 1318, 1322, 1328, 1360, 1364, 1370, 1389, 1397, 1400, 1401, 1412, 1422, 1430, 1431, 1436, 1486, 1491, 1496, 1516, 1528, 1615, 1624, 1710, 1749, 2703, 3029, 3035, 3040, 3042, 3047, 3052, 3080, 3088, 3090, 3092, 3100, 3103, 3207, 3225, 3468, 3535, 3634
Zero-point energy: 199.5 kcal/mol
Entropy at 298.15 K (vibrations below 60 cm^-1 counted as 60): 641.0 J/(mol K)
Rotational constants (GHz): 0.426, 0.115, 0.099